**Calculated enthalpies of isomers (gas phase, 298.15 K)**

**C11H10BrNO2 (±3 kJ/mol)**

{"isomer": "Cc1ccc([C@@H]2C(=O)NC(=O)[C@H]2Br)cc1", "relative_enthalpy_kj_per_mol": 0.0}
{"isomer": "C#Cc1cc(Br)cc(O[C@@H](C)C(N)=O)c1", "relative_enthalpy_kj_per_mol": 223.5}
{"isomer": "CCc1ccc(/C(Br)=N/O)c2occc12", "relative_enthalpy_kj_per_mol": 265.6}
{"isomer": "CC#C[C@@H](Br)Cc1ccc([N+](=O)[O-])cc1", "relative_enthalpy_kj_per_mol": 492.6}

**C8H13NO2 (±0.9 kJ/mol)**

{"isomer": "NC[C@@H]1C[C@H](C2CC2)OC1=O", "relative_enthalpy_kj_per_mol": 0.0}
{"isomer": "NC[C@@H]1C[C@@H](C2CC2)OC1=O", "relative_enthalpy_kj_per_mol": 2.5}

**C8H12O (±0.8 kJ/mol)**

{"isomer": "CC#C[C@@H]1CC[C@@H]1CO", "relative_enthalpy_kj_per_mol": 0.0}
{"isomer": "CC#C[C@@H]1CC[C@H]1CO", "relative_enthalpy_kj_per_mol": 3.9}

**C10H13N9O3S (±4 kJ/mol)**

{"isomer": "CCO[C@@H](Nc1nnoc1[C@H](N)Oc1nnns1)c1cn[nH]c1", "relative_enthalpy_kj_per_mol": 0.0}
{"isomer": "CCOc1nnc(NC)c(/C(N)=C/[C@@H](c2nnsn2)[N+](=O)[O-])n1", "relative_enthalpy_kj_per_mol": 59.4}

**C6H8ClNO3 (±0.9 kJ/mol)**

{"isomer": "O/N=C\\[C@@H]1CCO[C@@H]2O[C@@]21Cl", "relative_enthalpy_kj_per_mol": 0.0}
{"isomer": "O/N=C/[C@@H]1CCO[C@@H]2O[C@@]21Cl", "relative_enthalpy_kj_per_mol": 0.9}
{"isomer": "O/N=C/[C@@H]1CCO[C@H]2O[C@]21Cl", "relative_enthalpy_kj_per_mol": 5.1}

**C8H9FO2 (±0.9 kJ/mol)**

{"isomer": "C#CCC(=O)/C=C/[C@@H](O)CF", "relative_enthalpy_kj_per_mol": 0.0}
{"isomer": "C#CCC(=O)/C=C\\[C@@H](O)CF", "relative_enthalpy_kj_per_mol": 4.6}

**C14H22N2O3S (±1.3 kJ/mol)**

{"isomer": "CCO[C@@H]1C[C@@H](S)C[C@@H]([C@H](CC(N)=O)c2ccno2)C1", "relative_enthalpy_kj_per_mol": 0.0}
{"isomer": "CCO[C@@H]1C[C@@H](S)C[C@H]([C@@H](CC(N)=O)c2ccno2)C1", "relative_enthalpy_kj_per_mol": 1.6}
{"isomer": "CCO[C@@H]1C[C@@H](S)C[C@H]([C@H](CC(N)=O)c2ccno2)C1", "relative_enthalpy_kj_per_mol": 2.8}
{"isomer": "CCO[C@@H]1C[C@H](S)C[C@@H]([C@H](CC(N)=O)c2ccno2)C1", "relative_enthalpy_kj_per_mol": 3.0}

**C12H14N2 (±1 kJ/mol)**

{"isomer": "CN(C)c1cccc(/C=C/CC#N)c1", "relative_enthalpy_kj_per_mol": 0.0}
{"isomer": "CN(C)c1cccc(/C=C\\CC#N)c1", "relative_enthalpy_kj_per_mol": 3.6}